**Reaction enthalpies from bond strengths (computed, isolated molecules, 298.15 K, bond dissociation enthalpies in kJ/mol, from a machine-learned potential, ±2 kJ/mol)**

N#CCCN=C=O + OO -> O + N#CC(O)CN=C=O
Broken: H-C in N#CCCN=C=O 395, O-O in OO 210
Formed: H-O in O 496, C-O in N#CC(O)CN=C=O 363
ΔH = 605 - 859 = -254 kJ/mol